Geometry (calculated, gas phase, Å, at the energy minimum):

C1CC[C@H]2[C@H](C1)CCN[C@@H]1C[C@@H]21, C11H19N

31
C11H19N
H 3.0113 1.9466 -1.2452
H -2.5155 -2.7883 -0.4009
H -2.1809 -0.6675 -1.7086
H 0.1927 -1.3778 2.6218
H -0.6603 -1.5171 -1.4607
C 1.0386 0.9378 1.3436
C -0.8867 0.2416 -0.2385
H -2.9981 -1.3600 0.4951
H -0.4017 -2.9174 0.8254
H 1.3899 0.6439 2.3368
N 2.1161 1.8897 -0.7745
C 1.1822 1.0754 -1.4950
C 2.3197 1.2619 0.5458
H -0.0963 0.7573 -3.2469
C -0.5274 -1.0506 1.8680
H -1.7124 0.7115 0.3100
C -1.1891 -2.2682 1.2205
H 2.8737 0.3160 0.4476
C 0.1571 1.5066 -2.5101
C 0.1644 -0.2129 0.7978
H 0.8444 -0.8951 0.2720
H 1.4508 0.0247 -1.6071
H -0.2777 2.2788 -0.5802
H -1.7291 -2.8505 1.9690
C -2.1333 -1.8866 0.0805
H 0.1445 2.5260 -2.8664
C -0.2187 1.3122 -1.0627
H 2.9373 1.9374 1.1392
H -1.2782 -0.4437 2.3846
C -1.4616 -0.9749 -0.9468
H 0.4443 1.8432 1.4860

Rotational constants (GHz): 1.596, 0.764, 0.567

C1CC[C@H]2[C@@H](C1)CCN[C@H]1C[C@H]21, C11H19N

31
C11H19N
H -1.2625 -2.5025 -0.3980
H -0.5699 2.4016 3.0427
N -0.7726 1.8819 2.1968
C 0.6264 0.4403 -0.4670
H -1.8407 0.0826 0.8712
C -1.0815 -0.6854 2.7187
H -2.0747 -0.5636 3.1243
C -0.1669 1.7551 -0.2690
H -1.2201 1.6094 -0.5196
H 0.7673 0.4010 2.3760
H -0.4922 -1.4732 3.1661
H -0.0265 0.4084 -2.5288
C -0.0154 -0.8408 0.1720
C -0.3121 0.5293 2.2778
H -1.4963 -1.0565 -1.3519
H 0.6715 -3.1553 -1.6031
C -0.7316 -1.6794 -0.8790
H 1.7233 -1.3133 -3.2463
C -0.9277 -0.3536 1.2560
C 0.8911 0.2206 -1.9617
H 1.0287 2.5823 1.2992
H 1.6249 0.9487 -2.3120
H -0.4295 3.5111 0.9450
C -0.0459 2.4983 1.0740
H 2.2213 -1.4044 -1.5719
H 1.5992 0.5847 0.0151
H 0.2216 2.4546 -1.0154
H -0.3055 -2.4251 -2.8570
C 0.2414 -2.2101 -1.9376
C 1.3662 -1.2024 -2.2225
H 0.7886 -1.4445 0.6057

Rotational constants (GHz): 1.684, 0.723, 0.554

CC(C)(C)c1cc(N)ccn1, C9H14N2

25
C9H14N2
C 0.1186 -0.1458 -0.2236
H 2.7445 0.4606 -0.2780
H -0.1048 1.9522 1.6463
C 0.2510 0.9975 2.0349
N 0.7193 -0.8708 -1.1816
H 2.8556 1.2474 1.3074
H 2.1705 -0.8845 2.4287
C -1.9571 -0.0792 -1.4494
C 0.9964 0.1969 0.9720
H 1.8563 1.9569 0.0322
H -1.6640 0.8507 0.4598
C -0.0069 -1.1926 -2.2508
H 0.6737 -1.7066 1.9686
H 2.0459 -1.6928 0.8549
H -3.7354 0.6072 -0.7455
H 0.9263 1.2083 2.8642
H -0.6005 0.4438 2.4326
H 0.5002 -1.7783 -3.0079
C -1.3312 -0.8311 -2.4408
C 1.5044 -1.1067 1.5937
N -3.2581 0.3677 -1.5968
C -1.2057 0.2635 -0.3227
C 2.1900 1.0171 0.4743
H -1.8583 -1.1236 -3.3386
H -3.8307 -0.1576 -2.2338

Rotational constants (GHz): 2.027, 0.778, 0.641

CC(=O)Oc1ccc2cc(C#N)oc2c1, C11H7NO3

22
C11H7NO3
C 3.2973 0.3698 -0.1531
O 1.9551 2.0406 0.5924
H 1.8925 -2.1947 -0.7253
H -5.0061 -0.9399 -0.9404
C -0.1881 0.8770 0.5750
H -0.5593 -2.3675 -0.3798
C 1.3263 -1.3474 -0.3676
C -4.3551 -0.8904 -0.0756
C -0.0373 -1.4456 -0.1736
H 4.1897 -0.1443 -0.4629
H -0.7694 1.7114 0.9343
O -2.5411 -0.7837 -1.6581
C 4.2476 2.6373 0.4042
C 1.9524 -0.1261 -0.0894
C 3.2300 1.6588 0.2632
N 5.0966 3.4179 0.5102
O -2.1284 -0.4750 0.5426
H -4.6429 -0.0689 0.5755
C 1.1822 0.9424 0.3727
C -2.9400 -0.7177 -0.5315
C -0.7688 -0.3424 0.2882
H -4.4331 -1.8116 0.4991

Rotational constants (GHz): 2.200, 0.271, 0.253

CON1CCO[C@H](S)C1, C5H11NO2S

20
C5H11NO2S
H -1.2483 1.2238 -1.4445
C -1.1521 -0.9249 -1.3792
H 1.1364 3.5748 0.7136
C 0.3126 -1.8063 0.2050
H 1.1224 -1.8758 -0.5308
H -0.3893 -0.4130 1.6833
H -0.3760 -2.8294 2.1944
H -0.3907 -0.9712 -2.1647
O 0.1588 1.8236 0.6372
C -1.1166 0.4327 -0.7074
H -1.9146 0.5041 0.0408
H 1.0397 2.8717 -0.9209
S 0.5860 -3.1772 1.3314
H 1.3612 -0.3277 1.3681
H -2.1284 -1.1107 -1.8185
H 2.1675 2.1898 0.2732
N 0.1911 0.5879 -0.0883
C 0.3851 -0.4594 0.9073
O -0.9354 -1.9670 -0.4372
C 1.1904 2.6543 0.1373

Rotational constants (GHz): 2.494, 0.840, 0.668

CCc1cccc(NCC(=O)OC)c1, C11H15NO2

29
C11H15NO2
H -0.0822 -2.4401 0.4271
C -0.9292 -1.2648 -1.6978
O -1.4861 0.4056 -3.3378
C 0.0018 0.8689 1.1860
N -0.9500 -0.1830 -0.7563
C 2.3497 2.6144 2.7671
H -2.9137 -0.8027 -5.1727
H 2.3839 2.8388 1.7015
H 0.0700 -1.7021 -1.8289
C -0.2685 -0.2905 0.4469
H 3.1224 1.8751 2.9760
C 0.9731 2.0779 3.1569
H -1.2103 -0.7552 -5.6577
C -1.9869 -1.3683 -5.2087
H -2.1192 -2.2894 -5.7630
C 0.6399 0.8113 2.4167
H 0.2143 2.8331 2.9469
H 1.5102 -0.4912 3.8913
H -0.9174 0.7210 -1.2007
H 0.9458 1.8876 4.2308
C -1.3731 -0.7575 -3.0456
C 1.0179 -0.4330 2.9296
C 0.1191 -1.5271 0.9683
H 2.5882 3.5243 3.3168
H -1.5932 -2.0782 -1.3996
O -1.6008 -1.7690 -3.8874
C 0.7549 -1.5858 2.2056
H -0.3049 1.8291 0.7860
H 1.0443 -2.5492 2.6027

Rotational constants (GHz): 1.787, 0.257, 0.232